**Vibrations, computed (gas phase, harmonic)**

NC(=O)Oc1nncnc1C(=O)O, C5H4N4O4:

Vibrational wavenumbers, cm⁻¹: 54, 81, 94, 110, 144, 219, 279, 344, 368, 403, 430, 440, 501, 528, 579, 614, 652, 698, 717, 740, 754, 785, 845, 898, 959, 966, 1083, 1135, 1152, 1179, 1239, 1292, 1334, 1398, 1410, 1466, 1566, 1595, 1633, 1840, 1853, 3227, 3619, 3653, 3748
Zero-point energy: 291 kJ/mol
Entropy at 298.15 K (vibrations below 60 cm^-1 counted as 60): 433.0 J/(mol K)
Rotational constants (GHz): 1.198, 0.811, 0.541

NC(=O)Oc1nnon1, C2H2N4O3:

Vibrational wavenumbers, cm⁻¹: 49, 74, 123, 129, 352, 399, 460, 537, 622, 657, 688, 710, 764, 835, 942, 953, 1051, 1115, 1124, 1318, 1351, 1487, 1611, 1635, 1874, 3637, 3775
Zero-point energy: 169 kJ/mol
Entropy at 298.15 K (vibrations below 60 cm^-1 counted as 60): 373.4 J/(mol K)
Rotational constants (GHz): 5.208, 1.063, 1.018

NC(=O)Oc1nsnc1N(CCCc1cccc(N)c1)C(N)=O, C13H16N6O3S:

Vibrational wavenumbers, cm⁻¹: 14, 36, 38, 60, 77, 84, 85, 94, 114, 141, 161, 203, 220, 227, 255, 280, 297, 312, 332, 347, 373, 381, 410, 428, 455, 467, 474, 485, 492, 514, 532, 545, 556, 591, 601, 608, 622, 646, 674, 708, 715, 739, 754, 762, 780, 789, 806, 814, 856, 875, 892, 895, 910, 942, 963, 985, 1014, 1021, 1030, 1071, 1081, 1110, 1137, 1141, 1145, 1174, 1187, 1200, 1217, 1253, 1287, 1318, 1326, 1336, 1346, 1353, 1377, 1385, 1397, 1411, 1446, 1486, 1490, 1498, 1504, 1517, 1536, 1556, 1634, 1636, 1639, 1655, 1667, 1754, 1822, 3036, 3047, 3066, 3095, 3105, 3159, 3172, 3175, 3183, 3199, 3549, 3560, 3610, 3661, 3676, 3736
Zero-point energy: 799 kJ/mol
Entropy at 298.15 K (vibrations below 60 cm^-1 counted as 60): 629.7 J/(mol K)
Rotational constants (GHz): 0.428, 0.183, 0.151

NC(=O)SCCC(=O)[C@]1(OC(F)(F)F)N[C@](N)(F)[C@H](C(=O)O)S1, C9H11F4N3O5S2:

Vibrational wavenumbers, cm⁻¹: 5, 24, 34, 49, 51, 58, 69, 80, 87, 106, 126, 152, 154, 162, 192, 209, 249, 265, 275, 284, 306, 319, 349, 380, 400, 415, 431, 432, 441, 458, 487, 505, 511, 514, 559, 581, 600, 620, 631, 643, 666, 672, 682, 693, 703, 721, 729, 799, 809, 824, 848, 879, 910, 933, 978, 983, 1009, 1017, 1038, 1115, 1137, 1153, 1182, 1193, 1203, 1211, 1218, 1233, 1268, 1279, 1292, 1299, 1310, 1322, 1350, 1386, 1400, 1448, 1479, 1493, 1628, 1649, 1756, 1788, 1824, 3042, 3082, 3088, 3112, 3153, 3509, 3540, 3574, 3641, 3695, 3763
Zero-point energy: 604 kJ/mol
Entropy at 298.15 K (vibrations below 60 cm^-1 counted as 60): 677.2 J/(mol K)
Rotational constants (GHz): 0.261, 0.218, 0.146

NC(=O)SCNc1cnnc(C(N)=O)n1, C6H8N6O2S:

Vibrational wavenumbers, cm⁻¹: 25, 36, 47, 69, 81, 128, 153, 167, 178, 219, 293, 296, 327, 383, 418, 435, 475, 484, 493, 520, 571, 589, 632, 656, 667, 683, 692, 714, 727, 772, 833, 903, 913, 1008, 1040, 1083, 1099, 1107, 1124, 1222, 1274, 1302, 1311, 1328, 1372, 1407, 1449, 1476, 1542, 1590, 1600, 1618, 1623, 1737, 1785, 3113, 3182, 3184, 3596, 3601, 3604, 3744, 3745
Zero-point energy: 433 kJ/mol
Entropy at 298.15 K (vibrations below 60 cm^-1 counted as 60): 514.8 J/(mol K)
Rotational constants (GHz): 1.065, 0.282, 0.246

NC(=O)Sc1cc(C(=O)O)ccc1N, C8H8N2O3S:

Vibrational wavenumbers, cm⁻¹: 38, 53, 59, 97, 131, 154, 196, 252, 299, 306, 318, 352, 361, 404, 445, 480, 489, 505, 533, 557, 602, 615, 648, 679, 692, 702, 736, 771, 785, 852, 897, 942, 992, 1072, 1101, 1103, 1136, 1172, 1219, 1292, 1297, 1338, 1359, 1392, 1439, 1545, 1612, 1622, 1644, 1682, 1754, 1791, 3178, 3211, 3216, 3555, 3595, 3660, 3731, 3783
Zero-point energy: 421 kJ/mol
Entropy at 298.15 K (vibrations below 60 cm^-1 counted as 60): 484.6 J/(mol K)
Rotational constants (GHz): 1.181, 0.354, 0.295